# Isomers, computed (gas phase, 298.15 K, from a machine-learned potential, ±1.1 kJ/mol)

## C14H23NO2S

isomer	relative enthalpy (kJ/mol)
C(=C\[C@@H]1NCC[C@@H]2CCCO[C@@H]21)/[C@@H]1CCSCO1	0
C(=C/[C@@H]1NCC[C@H]2CCCO[C@H]21)/[C@@H]1CCSCO1	15
C(=C\[C@@H]1NCC[C@H]2CCCO[C@@H]21)/[C@@H]1CCSCO1	24
C(=C/[C@H]1CCSCO1)/[C@@H]1NCC[C@@H]2CCCO[C@@H]21	49

## C15H18

isomer	relative enthalpy (kJ/mol)
CC[C@H]1C=C[C@@H](Cc2ccccc2)C=C1	0
CC[C@H]1C=C[C@H](Cc2ccccc2)C=C1	3